Tautomeric equilibria (computed, gas phase, 298.15 K, ±1.7 to 4 kJ/mol):

tautomer A: tautomer B | ΔH (A to B) (kJ/mol) | ΔG (A to B) (kJ/mol) | B at equilibrium (%)
CC(=O)OC(CC=C(O)O)Oc1ccccc1: CC(=O)OC(CCC(=O)O)Oc1ccccc1 | -98 | -102 | >99
C=C(O)OC(CC=C(O)O)Oc1ccccc1: CC(=O)OC(CCC(=O)O)Oc1ccccc1 | -206 | -212 | >99
C=C(O)OC(CCC(=O)O)Oc1ccccc1: CC(=O)OC(CCC(=O)O)Oc1ccccc1 | -116 | -118 | >99
CCc1ccc(C(=N)O)nc1: CCc1ccc(C(N)=O)nc1 | -48 | -51 | >99
CC=c1ccc(=C(N)O)nc1: CCc1ccc(C(N)=O)nc1 | -149 | -149 | >99
CC=C1C=CC(C(=N)O)N=C1: CCc1ccc(C(N)=O)nc1 | -173 | -174 | >99
CC=C1C=CC(C(N)=O)N=C1: CCc1ccc(C(N)=O)nc1 | -118 | -118 | >99
CC(C)(C)C1CC(S(C)(=O)=O)CC=C1O: CC(C)(C)C1CC(S(C)(=O)=O)CCC1=O | -42 | -42 | >99
CC(C)(C)C1=C(O)CCC(S(C)(=O)=O)C1: CC(C)(C)C1CC(S(C)(=O)=O)CCC1=O | -44 | -43 | >99
C=C1NC=C(OCC)S1: CCOc1cnc(C)s1 | -99 | -101 | >99
C=c1ccc(=CO)cc1: Cc1ccc(C=O)cc1 | -120 | -123 | >99
C=C1C=CC(C=O)C=C1: Cc1ccc(C=O)cc1 | -135 | -136 | >99
C#CCCC(O)=C(O)c1ccccc1: C#CCCC(=O)C(O)c1ccccc1 | -32 | -33 | >99
C#CCCC(O)C(=O)c1ccccc1: C#CCCC(=O)C(O)c1ccccc1 | 10 | 6 | 7
C#CCC=C(O)C(O)c1ccccc1: C#CCCC(=O)C(O)c1ccccc1 | -53 | -54 | >99
COC(O)=C1CCCC(N)N1: COC(=O)C1CCCC(N)N1 | -97 | -96 | >99
ON=C(S)C1=C2C(Sc3nnon3)=CNN=C2CCCC1: ON=C(S)C1CCCCc2nncc(Sc3nnon3)c21 | -43 | -42 | >99
O=NC(S)C1CCCCc2nncc(Sc3nnon3)c21: ON=C(S)C1CCCCc2nncc(Sc3nnon3)c21 | -91 | -89 | >99
ONC(=S)C1CCCC=C2NN=CC(Sc3nnon3)=C21: ON=C(S)C1CCCCc2nncc(Sc3nnon3)c21 | -61 | -62 | >99
ONC(=S)C1=C2C(Sc3nnon3)=CNN=C2CCCC1: ON=C(S)C1CCCCc2nncc(Sc3nnon3)c21 | -39 | -39 | >99